Geometry and vibrations (calculated, isolated molecules, Å, at the energy minimum):

NN(C(=O)[C@H](O)F)c1nnc(CO)[nH]1, C5H8FN5O3:

22
C5H8FN5O3
C 2.1489 -0.0121 -2.5676
H -1.8164 -2.1807 3.0642
H 1.3274 2.6463 -0.3156
F 3.2693 -0.4516 -1.8691
C -0.0248 0.6793 0.4497
H -3.0931 -0.2546 3.1847
C -1.6504 0.0633 1.7010
H 2.3432 1.0101 -2.8683
N -0.9774 -0.2742 0.5598
O 0.2274 -1.1081 -1.6713
N 1.8502 1.8048 -0.5327
N -1.1383 1.1418 2.2303
H 2.4626 1.6403 0.2590
C 0.9936 -0.1618 -1.5713
C -2.7965 -0.7161 2.2432
H -3.6414 -0.6745 1.5582
N -0.0890 1.5488 1.4206
O 1.9150 -0.7870 -3.6548
O -2.4852 -2.0922 2.3817
H 1.3431 -1.5136 -3.3687
N 0.9177 0.7537 -0.5734
H -1.0860 -1.0619 -0.0596

Frequencies (harmonic, cm-1): 33, 48, 65, 96, 113, 139, 185, 203, 258, 285, 302, 335, 344, 362, 390, 451, 472, 533, 560, 622, 647, 694, 723, 739, 781, 810, 908, 972, 1012, 1024, 1031, 1049, 1070, 1108, 1165, 1193, 1205, 1259, 1319, 1367, 1374, 1377, 1414, 1428, 1439, 1505, 1507, 1519, 1579, 1602, 1713, 1738, 3067, 3119, 3172, 3476, 3550, 3616, 3716, 3834
Zero-point energy: 102.4 kcal/mol
Entropy at 298.15 K (vibrations below 60 cm^-1 counted as 60): 485.0 J/(mol K)
Rotational constants (GHz): 1.451, 0.363, 0.309

NN(C(=O)C/C=N/OC(F)(F)F)c1[nH]nnc1C=O, C7H7F3N6O3:

26
C7H7F3N6O3
F -1.5525 -2.0509 2.2488
F -0.7358 -3.0803 3.9567
N -0.0722 -0.7783 -1.2733
N -2.1917 2.9905 -1.2738
N 0.3634 0.4976 -0.8682
O 0.6453 -2.3702 2.4744
C -2.3870 1.0251 -2.6744
H -3.3344 1.4923 -2.9755
N -0.3774 2.6948 -0.2043
C 2.4135 -0.6615 -0.1774
C -0.5336 -2.0980 3.1015
O -1.9843 0.0124 -3.2193
H 3.4334 -0.3447 0.0348
N 0.8923 -1.3493 1.5235
H -0.7378 -1.1097 -0.5817
C -1.6992 1.7615 -1.6276
C 1.9616 -1.6058 0.8882
O 1.9560 1.6385 0.2766
H -0.5639 -0.6748 -2.1597
F -0.5033 -0.9489 3.7577
H 2.3883 -1.1827 -1.1333
N -1.3968 3.5541 -0.4315
H 0.4115 2.9216 0.3826
H 2.5444 -2.4970 1.0999
C 1.5772 0.5963 -0.2255
C -0.5169 1.5671 -0.9196

Frequencies (harmonic, cm-1): 20, 25, 32, 66, 81, 96, 136, 149, 175, 190, 215, 239, 275, 288, 329, 333, 370, 378, 420, 428, 448, 458, 515, 525, 597, 625, 634, 650, 676, 705, 726, 756, 794, 809, 882, 899, 915, 995, 1003, 1011, 1026, 1040, 1055, 1058, 1176, 1226, 1239, 1265, 1271, 1275, 1295, 1301, 1352, 1372, 1380, 1396, 1416, 1437, 1455, 1509, 1610, 1705, 1718, 1730, 1743, 3014, 3074, 3130, 3147, 3405, 3509, 3604
Zero-point energy: 108.4 kcal/mol
Entropy at 298.15 K (vibrations below 60 cm^-1 counted as 60): 554.6 J/(mol K)
Rotational constants (GHz): 0.557, 0.217, 0.204